## Calculated isomers (isolated molecules, 298.15 K, ±0.9 kJ/mol)

### C13H17Cl

isomer: enthalpy above the lowest of these (kJ/mol)
Cl[C@@H]1CCC[C@@H](Cc2ccccc2)C1: 2
Cl[C@@H]1CCC[C@H](Cc2ccccc2)C1: 0

### C8H13NO

C=C(/C=C\C(C)C)C(N)=O: 6
C=C(/C=C/C(C)C)C(N)=O: 0